# Acidities of C=CC(=C)C(N)=O (calculated, isolated molecules, 298.15 K, ±0.4 kcal/mol)

ion formed	atom	deprotonation enthalpy (kcal/mol)
C=CC(=C)C([NH-])=O	N	355.7